**Calculated electron affinities of radicals (isolated molecules, 298.15 K, machine-learned potential, ±3 kJ/mol)**

radical                                     anion                                        electron affinity (kJ/mol)
[CH2]C(=O)Oc1cccc2cc(SC)[nH]c12             [CH2-]C(=O)Oc1cccc2cc(SC)[nH]c12             248.1
CSC1=Cc2cccc(OC(C)=O)c2[N]1                 CSc1cc2cccc(OC(C)=O)c2[n-]1                  278.7
CC(C)[CH]C(=O)F                             CC(C)[CH-]C(=O)F                             200.0
CSc1c(C#N)ccc2c1C[N]2                       CSc1c(C#N)ccc2c1C[N-]2                       248.2
[NH]CC(=O)c1cccc(CO)c1                      [NH-]CC(=O)c1cccc(CO)c1                      156.7
N[CH]C(=O)c1cccc(CO)c1                      N[CH-]C(=O)c1cccc(CO)c1                      144.7
NCC(=O)c1cccc(C[O])c1                       NCC(=O)c1cccc(C[O-])c1                       240.2
[CH2]S(=O)(=O)C1CCCC(NS(=O)(=O)C2CCCN2)CS1  [CH2-]S(=O)(=O)C1CCCC(NS(=O)(=O)C2CCCN2)CS1  257.0
CS(=O)(=O)[C]1CCCC(NS(=O)(=O)C2CCCN2)CS1    CS(=O)(=O)[C-]1CCCC(NS(=O)(=O)C2CCCN2)CS1    235.9
CS(=O)(=O)C1CCCC([N]S(=O)(=O)C2CCCN2)CS1    CS(=O)(=O)C1CCCC([N-]S(=O)(=O)C2CCCN2)CS1    340.6
CS(=O)(=O)C1CCCC(NS(=O)(=O)[C]2CCCN2)CS1    CS(=O)(=O)C1CCCC(NS(=O)(=O)[C-]2CCCN2)CS1    143.3